# Dissociation curves (computed, isolated molecules, molecules kept rigid in the shapes that they have in contact, zero with the same shapes far apart, ±0.1 kcal/mol)

## C#CCC1C=C1 and chlorobenzene (Clc1ccccc1), C···Cl

distance (Å)	interaction energy (kcal/mol)
3.27	-2.0
3.47	-3.9
3.67	-4.3
3.87	-4.1
4.07	-3.6
4.37	-2.8
4.67	-2.1
5.17	-1.2
5.67	-0.8
6.67	-0.3
7.67	-0.2
9.67	-0.1

## O=S(=O)(O)CO and pyridine (c1ccncc1), H···N

distance (Å)	interaction energy (kcal/mol)
1.16	-4.1
1.36	-18.0
1.56	-20.8
1.76	-19.4
1.96	-16.6
2.26	-12.2
2.56	-8.7
3.06	-5.0
3.56	-3.0
4.56	-1.3
5.56	-0.6
7.56	-0.2

## C=C=CSC and acetylene (C#C), S···C

distance (Å)	interaction energy (kcal/mol)
3.29	-1.8
3.49	-3.1
3.69	-3.4
3.89	-3.2
4.09	-2.9
4.39	-2.3
4.69	-1.8
5.19	-1.1
5.69	-0.7
6.69	-0.3
7.69	-0.1
9.69	0.0

## F/C=C/OCBr and fluoroform (FC(F)F), Br···H

distance (Å)	interaction energy (kcal/mol)
2.73	-2.3
2.93	-3.4
3.13	-3.7
3.33	-3.5
3.53	-3.2
3.83	-2.6
4.13	-2.0
4.63	-1.2
5.13	-0.8
6.13	-0.3
7.13	-0.1
9.13	0.0